Relaxed molecules: calculated positions (Å); atoms in the order of the SMILES, hydrogens last

# C=C(C=O)CO/C=C/Br

Double bonds: C1=C2, C3=O4, C7=C8

Angles: C1–C2–C3 119°, C1–C2–C5 125°, C3–C2–C5 116°, C2–C3–O4 124°, C2–C5–O6 113°, C5–O6–C7 117°, O6–C7–C8 127°, C7–C8–Br9 120°

{"atoms": ["C", "C", "C", "O", "C", "O", "C", "C", "Br", "H", "H", "H", "H", "H", "H", "H"],
 "positions": [[1.74, -0.04, -0.22], [0.63, 0.25, -0.9], [0.53, -0.16, -2.31], [-0.45, 0.04, -3.0], [-0.54, 1.01, -0.35], [-0.44, 1.26, 1.04], [-0.76, 0.25, 1.88], [-1.08, -1.0, 1.54], [-1.53, -2.24, 2.88], [2.55, -0.58, -0.71], [1.86, 0.23, 0.81], [1.41, -0.68, -2.72], [-1.47, 0.47, -0.57], [-0.61, 1.98, -0.83], [-0.74, 0.57, 2.91], [-1.11, -1.39, 0.54]]}

# COC[C@H](Br)CN(C)C

Angles: C1–O2–C3 112°, O2–C3–C4 109°, C3–C4–Br5 111°, C3–C4–C6 113°, Br5–C4–C6 108°, C4–C6–N7 111°, C6–N7–C8 111°, C6–N7–C9 110°, C8–N7–C9 110°

{"atoms": ["C", "O", "C", "C", "Br", "C", "N", "C", "C", "H", "H", "H", "H", "H", "H", "H", "H", "H", "H", "H", "H", "H", "H"],
 "positions": [[2.14, -2.39, 0.57], [0.84, -1.85, 0.6], [0.79, -0.66, 1.35], [-0.62, -0.13, 1.35], [-1.8, -1.32, 2.36], [-1.19, 0.04, -0.04], [-0.4, 0.98, -0.83], [-0.71, 2.35, -0.47], [-0.63, 0.77, -2.25], [2.84, -1.69, 0.11], [2.1, -3.3, -0.02], [2.49, -2.62, 1.58], [1.44, 0.1, 0.9], [1.13, -0.84, 2.38], [-0.64, 0.81, 1.91], [-1.17, -0.93, -0.53], [-2.25, 0.35, 0.03], [-1.76, 2.61, -0.68], [-0.07, 3.03, -1.04], [-0.51, 2.53, 0.59], [-1.68, 0.95, -2.53], [0.0, 1.46, -2.82], [-0.36, -0.25, -2.51]]}